Conformers (computed, gas phase, atoms numbered as in the SMILES, hydrogens last, ±0.004 eV)

**Cc1ccc(C(=O)/C=C/[C@@H](O)CCl)cc1**

conformer: shape | relative energy (eV)
1: C4-C5-C6-O7 168°; C5-C6-C8-C9 173°; C8-C9-C10-O11 -2°; C9-C10-O11-H24 175°; C9-C10-C12-Cl13 178° | 0.000
2: C4-C5-C6-O7 166°; C5-C6-C8-C9 163°; C8-C9-C10-O11 129°; C9-C10-O11-H24 171°; C9-C10-C12-Cl13 -178° | 0.062
3: C4-C5-C6-O7 27°; C5-C6-C8-C9 31°; C8-C9-C10-O11 8°; C9-C10-O11-H24 67°; C9-C10-C12-Cl13 -63° | 0.065
4: C4-C5-C6-O7 26°; C5-C6-C8-C9 30°; C8-C9-C10-O11 136°; C9-C10-O11-H24 173°; C9-C10-C12-Cl13 -178° | 0.071
5: C4-C5-C6-O7 29°; C5-C6-C8-C9 30°; C8-C9-C10-O11 0°; C9-C10-O11-H24 177°; C9-C10-C12-Cl13 177° | 0.077

**Cc1ccc(C(=O)/C=C\[C@@H](O)CCl)cc1**

1: C4-C5-C6-O7 -13°; C5-C6-C8-C9 155°; C8-C9-C10-O11 75°; C9-C10-O11-H24 -69°; C9-C10-C12-Cl13 61°; hydrogen bond O11-H···O7 1.95 Å | 0.000
2: C4-C5-C6-O7 165°; C5-C6-C8-C9 152°; C8-C9-C10-O11 77°; C9-C10-O11-H24 -69°; C9-C10-C12-Cl13 61°; hydrogen bond O11-H···O7 1.97 Å | 0.000
3: C4-C5-C6-O7 165°; C5-C6-C8-C9 153°; C8-C9-C10-O11 76°; C9-C10-O11-H24 -69°; C9-C10-C12-Cl13 62°; hydrogen bond O11-H···O7 1.97 Å | 0.001
4: C4-C5-C6-O7 13°; C5-C6-C8-C9 -155°; C8-C9-C10-O11 151°; C9-C10-O11-H24 173°; C9-C10-C12-Cl13 -175° | 0.018

**CO[C@@H]1C[C@@H]2[C@@H](NC(=O)[C@@H]3CCNN3)C[C@@H](O)N[C@@H]2C[C@]1(C)CO**

1: C1-O2-C3-C4 -79°; C5-C6-N7-C8 -98°; C6-N7-C8-O9 -3°; N7-C8-C10-C11 149°; C15-C16-O17-H44 -171°; hydrogen bond N7-H···O17 2.22 Å; hydrogen bond O24-H···O2 1.92 Å | 0.000
2: C1-O2-C3-C4 -76°; C5-C6-N7-C8 -81°; C6-N7-C8-O9 -2°; N7-C8-C10-C11 74°; C15-C16-O17-H44 168°; hydrogen bond N7-H···O17 2.07 Å; hydrogen bond N18-H···O2 2.07 Å | 0.074
3: C1-O2-C3-C4 -79°; C5-C6-N7-C8 -146°; C6-N7-C8-O9 1°; N7-C8-C10-C11 122°; C15-C16-O17-H44 173° | 0.124
4: C1-O2-C3-C4 -79°; C5-C6-N7-C8 -153°; C6-N7-C8-O9 7°; N7-C8-C10-C11 135°; C15-C16-O17-H44 174° | 0.194
5: C1-O2-C3-C4 -79°; C5-C6-N7-C8 -107°; C6-N7-C8-O9 -3°; N7-C8-C10-C11 87°; C15-C16-O17-H44 173° | 0.200

**CO[C@@H]1C[C@@H]2[C@H](C[C@]1(C)CO)N[C@H](O)C[C@H]2NC(=O)[C@H]1CCNN1**

1: C1-O2-C3-C4 -65°; C7-C8-C10-O11 -49°; C8-C10-O11-H40 -52°; N12-C13-O14-H43 61°; C15-C16-N17-C18 -166°; hydrogen bond O11-H···O2 1.92 Å | 0.000
2: C1-O2-C3-C4 -80°; C7-C8-C10-O11 -70°; C8-C10-O11-H40 -74°; N12-C13-O14-H43 -36°; C15-C16-N17-C18 60°; hydrogen bond O11-H···O2 2.22 Å | 0.004
3: C1-O2-C3-C4 -85°; C7-C8-C10-O11 -70°; C8-C10-O11-H40 -73°; N12-C13-O14-H43 -42°; C15-C16-N17-C18 -136°; hydrogen bond O11-H···O2 2.17 Å; hydrogen bond N24-H···O19 2.19 Å | 0.006
4: C1-O2-C3-C4 -83°; C7-C8-C10-O11 51°; C8-C10-O11-H40 77°; N12-C13-O14-H43 -39°; C15-C16-N17-C18 -133° | 0.016
5: C1-O2-C3-C4 -76°; C7-C8-C10-O11 -179°; C8-C10-O11-H40 172°; N12-C13-O14-H43 -41°; C15-C16-N17-C18 -104° | 0.222

**CO[C@@H]1C[C@H]2[C@@H](NC(=O)[C@@H]3CCNN3)C[C@H](O)N[C@@H]2C[C@]1(C)CO**

1: C1-O2-C3-C4 -74°; C5-C6-N7-C8 -144°; C6-N7-C8-O9 3°; N7-C8-C10-C11 96°; C15-C16-O17-H44 -172°; O2 on C3 axial; C6 on C5 equatorial; N18 on C19 equatorial; C22 on C21 axial; C23 on C21 equatorial; C4 on C5 equatorial; N7 on C6 axial; O17 on C16 equatorial; C20 on C19 equatorial; hydrogen bond O24-H···O2 1.93 Å | 0.000
2: C1-O2-C3-C4 -69°; C5-C6-N7-C8 -96°; C6-N7-C8-O9 1°; N7-C8-C10-C11 -89°; C15-C16-O17-H44 -173°; O2 on C3 axial; C6 on C5 equatorial; N18 on C19 equatorial; C22 on C21 axial; C23 on C21 equatorial; C4 on C5 equatorial; N7 on C6 axial; O17 on C16 equatorial; C20 on C19 equatorial; hydrogen bond N14-H···O9 2.18 Å | 0.012
3: C1-O2-C3-C4 -71°; C5-C6-N7-C8 -97°; C6-N7-C8-O9 2°; N7-C8-C10-C11 -94°; C15-C16-O17-H44 -173°; O2 on C3 axial; C6 on C5 equatorial; N18 on C19 equatorial; C22 on C21 axial; C23 on C21 equatorial; C4 on C5 equatorial; N7 on C6 axial; O17 on C16 equatorial; C20 on C19 equatorial; hydrogen bond N14-H···O9 2.20 Å | 0.017
4: C1-O2-C3-C4 -70°; C5-C6-N7-C8 -159°; C6-N7-C8-O9 8°; N7-C8-C10-C11 133°; C15-C16-O17-H44 -174°; O2 on C3 axial; C6 on C5 equatorial; N18 on C19 equatorial; C22 on C21 axial; C23 on C21 equatorial; C4 on C5 equatorial; N7 on C6 axial; O17 on C16 equatorial; C20 on C19 equatorial | 0.039
5: C1-O2-C3-C4 -89°; C5-C6-N7-C8 56°; C6-N7-C8-O9 -3°; N7-C8-C10-C11 151°; C15-C16-O17-H44 -173°; O2 on C3 axial; C6 on C5 equatorial; N18 on C19 equatorial; C22 on C21 axial; C23 on C21 equatorial; C4 on C5 equatorial; N7 on C6 axial; O17 on C16 equatorial; C20 on C19 equatorial | 0.201

**CO[C@@H]1C[C@H]2[C@@H](NC(=O)[C@H]3CCNN3)C[C@@H](O)N[C@@H]2C[C@@]1(C)CO**

1: C1-O2-C3-C4 -80°; C5-C6-N7-C8 -94°; C6-N7-C8-O9 2°; N7-C8-C10-C11 115°; C15-C16-O17-H44 169°; O2 on C3 axial; C6 on C5 equatorial; N18 on C19 equatorial; C22 on C21 equatorial; C23 on C21 axial; C4 on C5 equatorial; N7 on C6 axial; O17 on C16 axial; C20 on C19 equatorial; hydrogen bond N7-H···O17 2.09 Å | 0.000
2: C1-O2-C3-C4 -66°; C5-C6-N7-C8 -101°; C6-N7-C8-O9 0°; N7-C8-C10-C11 114°; C15-C16-O17-H44 -76°; hydrogen bond N7-H···O17 2.10 Å; hydrogen bond O24-H···O2 1.94 Å | 0.166
3: C1-O2-C3-C4 -74°; C5-C6-N7-C8 -97°; C6-N7-C8-O9 1°; N7-C8-C10-C11 99°; C15-C16-O17-H44 -72°; O2 on C3 axial; C6 on C5 equatorial; N18 on C19 equatorial; C22 on C21 equatorial; C23 on C21 axial; C4 on C5 equatorial; N7 on C6 axial; O17 on C16 axial; C20 on C19 equatorial; hydrogen bond N7-H···O17 2.14 Å; hydrogen bond N14-H···O9 2.20 Å | 0.229
4: C1-O2-C3-C4 -63°; C5-C6-N7-C8 -72°; C6-N7-C8-O9 2°; N7-C8-C10-C11 -151°; C15-C16-O17-H44 159° | 0.418
5: C1-O2-C3-C4 -72°; C5-C6-N7-C8 -124°; C6-N7-C8-O9 4°; N7-C8-C10-C11 92°; C15-C16-O17-H44 165°; hydrogen bond N14-H···O9 2.17 Å | 0.435